A relaxed molecule: calculated positions (Å); atoms in the order of the SMILES, hydrogens last

## C=C(/C=C\NC(C)=O)C(N)=O

atom	x (Å)	y (Å)	z (Å)
C1	-1.055	2.787	1.265
C2	-0.718	1.603	0.721
C3	-0.222	1.545	-0.653
C4	0.365	0.567	-1.369
N5	0.732	-0.692	-0.951
C6	1.298	-1.601	-1.812
C7	1.765	-2.872	-1.154
O8	1.429	-1.385	-3.001
C9	-0.874	0.378	1.575
N10	-2.016	0.330	2.299
O11	-0.034	-0.509	1.658
H12	-1.413	2.866	2.281
H13	-0.932	3.703	0.705
H14	-0.355	2.475	-1.191
H15	0.617	0.754	-2.404
H16	0.650	-0.901	0.037
H17	1.232	-3.077	-0.228
H18	2.826	-2.773	-0.927
H19	1.642	-3.696	-1.850
H20	-2.175	-0.480	2.869
H21	-2.763	0.975	2.129

Bonds of each atom but hydrogen, with their lengths:
C1: C2 1.346, H12 1.080, H13 1.081
C2: C1 1.346, C3 1.462, C9 1.501
C3: C2 1.462, C4 1.347, H14 1.083
C4: C3 1.347, N5 1.376, H15 1.082
N5: C4 1.376, C6 1.374, H16 1.013
C6: N5 1.374, C7 1.505, O8 1.216
C7: C6 1.505, H17 1.088, H18 1.090, H19 1.086
O8: C6 1.216
C9: C2 1.501, N10 1.353, O11 1.224
N10: C9 1.353, H20 1.003, H21 1.001
O11: C9 1.224

Double bonds: C1=C2, C3=C4, C6=O8, C9=O11

Angles: C1–C2–C3 120°, C1–C2–C9 118°, C3–C2–C9 123°, C2–C3–C4 133°, C3–C4–N5 128°, C4–N5–C6 122°, N5–C6–C7 114°, N5–C6–O8 123°, C7–C6–O8 123°, C2–C9–N10 115°, C2–C9–O11 124°, N10–C9–O11 121°